# Reaction thermochemistry, computed (gas phase, 298.15 K, from a machine-learned potential, ±0.6 kcal/mol)

| reaction | type | heat of reaction (kcal/mol) |
| --- | --- | --- |
| [N-]=[N+]=NCC(=O)OC=O + [H][H] → [N-]=[N+]=NCC(=O)OCO | reverse of the loss of hydrogen from the alcohol | -15.7 |